Geometry and vibrations, computed (gas phase, Å, at the energy minimum)

C=C[C@H](OC/C=C/c1ccc(N)cc1)C1CC1, C15H19NO

36
C15H19NO
C 1.63 2.63 -0.63
C -2.78 -3.00 -1.05
C 1.01 -2.48 -2.14
H -3.66 -3.28 0.97
C 0.54 -3.18 -1.10
H -3.38 -3.78 -1.49
H 0.84 -4.21 -0.95
N 0.30 6.02 -0.02
C -1.71 -3.39 -0.07
C 1.09 1.90 0.43
H 2.27 2.12 -1.34
H -0.16 2.06 2.17
C 0.86 -0.41 1.41
H -1.61 -4.44 0.16
C -0.01 3.93 1.17
H 0.10 -0.10 2.12
C -2.95 -2.70 0.41
H -0.63 -1.58 -0.33
H 2.12 0.09 -0.17
C 1.36 3.98 -0.80
H -2.84 -1.67 0.73
H 1.68 -2.92 -2.86
H 2.03 -2.04 0.70
C 1.24 -1.85 1.44
C 0.26 2.58 1.33
H 0.72 -1.45 -2.28
H 1.79 4.52 -1.63
H -0.64 4.44 1.89
C 0.53 4.65 0.10
H 1.62 -2.13 2.42
C -0.42 -2.62 -0.09
H 0.40 6.37 -0.96
H -0.55 6.34 0.41
H -2.56 -2.17 -1.71
O 0.13 -2.71 1.23
C 1.39 0.47 0.54

Vibrational wavenumbers, cm⁻¹: 15, 19, 27, 63, 69, 85, 108, 131, 166, 189, 240, 268, 284, 307, 325, 367, 372, 396, 414, 426, 453, 486, 504, 549, 583, 615, 652, 687, 731, 777, 796, 818, 827, 833, 856, 865, 881, 915, 941, 945, 952, 971, 990, 995, 997, 1022, 1030, 1034, 1050, 1072, 1084, 1096, 1132, 1137, 1146, 1158, 1198, 1200, 1220, 1224, 1235, 1277, 1303, 1309, 1314, 1320, 1327, 1348, 1356, 1361, 1400, 1436, 1465, 1471, 1475, 1498, 1520, 1558, 1627, 1656, 1673, 1689, 1703, 2997, 3022, 3090, 3128, 3135, 3143, 3148, 3152, 3155, 3166, 3168, 3172, 3183, 3194, 3229, 3230, 3242, 3569, 3673
Zero-point energy: 806.4 kJ/mol
Entropy at 298.15 K (vibrations below 60 cm^-1 counted as 60): 557.3 J/(mol K)
Rotational constants (GHz): 0.849, 0.188, 0.182

C=C[C@H](OC/C=C\c1ccc(N)cc1)C1CC1, C15H19NO

36
C15H19NO
H 1.55 1.45 0.13
C -0.94 2.70 -1.21
C -1.06 -0.88 0.96
C -1.55 -0.60 2.23
C -2.02 -1.63 3.05
C 1.41 1.57 -0.95
C -1.01 -2.19 0.47
H -2.78 -0.42 4.49
O 0.72 0.43 -1.46
H -0.97 -3.40 -1.32
H 2.33 -0.87 -1.43
H -1.59 0.42 2.58
C -1.51 -3.21 1.30
H -0.27 3.86 -2.99
H -0.74 -0.07 0.32
H -0.18 2.04 -3.17
C 0.49 -1.93 -1.54
C -0.21 2.89 -2.51
C -2.00 -2.94 2.57
C 2.76 1.72 -1.59
H -1.38 1.73 -1.04
C -0.50 -2.54 -0.86
N -2.45 -1.36 4.35
H -1.51 -4.23 0.94
H -2.37 -3.74 3.19
H 1.38 -0.82 0.06
H 3.92 1.67 0.16
H 0.72 -2.31 -2.53
C 1.31 -0.80 -1.04
H 0.99 3.70 -0.85
H -1.48 3.54 -0.80
H 2.75 1.80 -2.68
H -3.11 -2.03 4.72
H 4.85 1.89 -1.41
C 0.56 2.78 -1.23
C 3.90 1.76 -0.92

Vibrational wavenumbers, cm⁻¹: 18, 31, 45, 76, 78, 92, 106, 137, 175, 218, 230, 285, 287, 314, 325, 346, 392, 420, 425, 431, 462, 483, 543, 615, 631, 640, 662, 679, 730, 761, 793, 797, 817, 834, 845, 850, 866, 920, 944, 948, 960, 987, 994, 997, 1005, 1022, 1033, 1046, 1058, 1085, 1086, 1098, 1110, 1139, 1147, 1167, 1172, 1201, 1209, 1219, 1233, 1253, 1285, 1306, 1309, 1328, 1337, 1352, 1361, 1404, 1417, 1452, 1462, 1463, 1470, 1513, 1530, 1558, 1622, 1656, 1673, 1690, 1690, 2965, 3004, 3052, 3139, 3141, 3149, 3152, 3157, 3166, 3168, 3169, 3176, 3183, 3200, 3233, 3238, 3250, 3566, 3669
Zero-point energy: 808.2 kJ/mol
Entropy at 298.15 K (vibrations below 60 cm^-1 counted as 60): 549.2 J/(mol K)
Rotational constants (GHz): 0.744, 0.238, 0.216

C=C(/C=C\S(C)(=O)=O)c1ccccc1, C11H12O2S

26
C11H12O2S
C 0.37 -2.60 -1.22
O -0.83 -2.76 -3.51
H -1.06 1.27 2.61
H 0.73 2.51 3.75
H 0.41 -3.68 -1.11
H -2.63 -1.15 0.26
S -1.08 -2.29 -2.18
C -1.00 0.18 0.12
C 0.89 2.14 2.75
H 0.27 -2.13 -0.24
C -0.12 1.43 2.11
H 1.24 -2.24 -1.76
C 2.28 1.93 0.80
O -2.21 -2.78 -1.45
H 3.21 2.12 0.29
H 2.88 2.94 2.60
H -1.78 -0.74 1.85
C -1.09 0.38 -1.34
H -1.08 1.42 -1.66
C -1.86 -0.61 0.78
C 1.27 1.22 0.16
C -1.16 -0.53 -2.32
H 1.42 0.87 -0.85
C 2.09 2.39 2.10
H -1.24 -0.23 -3.35
C 0.06 0.96 0.81

Vibrational wavenumbers, cm⁻¹: 25, 46, 64, 116, 144, 156, 209, 228, 252, 303, 340, 363, 398, 413, 457, 467, 507, 527, 589, 626, 661, 696, 703, 718, 764, 794, 799, 856, 861, 935, 955, 961, 976, 981, 991, 995, 1009, 1018, 1049, 1102, 1128, 1168, 1175, 1203, 1215, 1295, 1326, 1348, 1356, 1369, 1399, 1453, 1458, 1466, 1482, 1533, 1624, 1651, 1660, 1666, 3062, 3136, 3158, 3167, 3174, 3181, 3184, 3192, 3195, 3201, 3211, 3262
Zero-point energy: 539.2 kJ/mol
Entropy at 298.15 K (vibrations below 60 cm^-1 counted as 60): 478.7 J/(mol K)
Rotational constants (GHz): 1.597, 0.312, 0.290

C=C(C)[C@H]1CCC=C[C@H]1C1CC1, C12H18

30
C12H18
H 0.89 1.53 2.24
H 1.79 0.45 -0.65
H 1.39 -2.44 0.38
C -0.22 -0.44 -0.75
C -1.23 1.35 -2.19
H -2.51 2.32 -0.79
H -0.42 -1.78 3.16
H 2.91 -1.26 -2.06
H 0.41 2.08 0.04
H 2.92 -1.46 0.46
H -0.52 -0.47 -2.94
H -1.54 1.68 -3.17
H -1.90 0.15 0.40
C -1.44 2.28 -1.04
C -0.68 0.14 -2.06
H 0.86 0.17 3.48
H -0.62 -2.25 1.47
C 2.00 -1.54 -1.56
C -0.85 -1.48 2.20
C -0.65 1.85 0.19
H 1.38 -2.23 -2.11
H -1.93 -1.44 2.31
C 2.00 -1.66 -0.06
H -0.98 2.41 1.07
C 1.30 -0.51 -0.72
C -0.82 0.35 0.43
C 0.52 0.56 2.53
C -0.32 -0.14 1.77
H -1.17 3.29 -1.33
H -0.58 -1.47 -0.70

Vibrational wavenumbers, cm⁻¹: 64, 80, 100, 136, 160, 180, 202, 260, 283, 305, 350, 406, 466, 482, 500, 525, 611, 692, 720, 743, 771, 819, 831, 878, 887, 909, 919, 931, 951, 985, 990, 1009, 1026, 1035, 1045, 1053, 1068, 1073, 1085, 1122, 1133, 1148, 1199, 1199, 1212, 1230, 1263, 1277, 1297, 1323, 1337, 1346, 1377, 1410, 1417, 1421, 1427, 1451, 1472, 1485, 1488, 1500, 1505, 1516, 1702, 1702, 2982, 3008, 3013, 3029, 3036, 3063, 3087, 3089, 3124, 3137, 3147, 3147, 3148, 3158, 3170, 3224, 3233, 3239
Zero-point energy: 708.9 kJ/mol
Entropy at 298.15 K (vibrations below 60 cm^-1 counted as 60): 447.3 J/(mol K)
Rotational constants (GHz): 1.083, 0.920, 0.605